# Calculated bonds broken and formed (isolated molecules, 298.15 K, bond dissociation enthalpies in kJ/mol, ±2 kJ/mol)

NCc1ccccc1C(F)(F)F + methane, C → CC(F)(F)F + aminomethylbenzene, NCc1ccccc1
Broken: C-C in NCc1ccccc1C(F)(F)F 458, C-H in methane, C 438
Formed: C-C in CC(F)(F)F 430, C-H in aminomethylbenzene, NCc1ccccc1 470
ΔH = 896 - 900 = -4 kJ/mol

O=C(O)CCOCOc1ccccc1 + water, O → phenol, Oc1ccccc1 + O=C(O)CCOCO
Broken: C-O in O=C(O)CCOCOc1ccccc1 420, O-H in water, O 496
Formed: C-O in phenol, Oc1ccccc1 466, O-H in O=C(O)CCOCO 439
ΔH = 916 - 905 = 11 kJ/mol

CSc1coc(C(C)(C)C)n1 + hydrogen fluoride, F → CC(C)(C)c1nc(F)co1 + methanethiol, CS
Broken: C-S in CSc1coc(C(C)(C)C)n1 387, F-H in hydrogen fluoride, F 570
Formed: C-F in CC(C)(C)c1nc(F)co1 541, S-H in methanethiol, CS 360
ΔH = 957 - 901 = 56 kJ/mol

CC(=O)OCNC(=O)C(N)Cc1ccccc1 + chlorine, ClCl → NC(Cc1ccccc1)C(=O)NCCl + CC(=O)OCl
Broken: C-O in CC(=O)OCNC(=O)C(N)Cc1ccccc1 354, Cl-Cl in chlorine, ClCl 242
Formed: C-Cl in NC(Cc1ccccc1)C(=O)NCCl 327, O-Cl in CC(=O)OCl 197
ΔH = 596 - 524 = 72 kJ/mol

C=CC1CCN([N+](=O)[O-])C(=O)C1 + chloromethane, CCl → methane, C + C=CC1CCN([N+](=O)[O-])C(=O)C1Cl
Broken: H-C in C=CC1CCN([N+](=O)[O-])C(=O)C1 395, C-Cl in chloromethane, CCl 350
Formed: H-C in methane, C 438, C-Cl in C=CC1CCN([N+](=O)[O-])C(=O)C1Cl 313
ΔH = 745 - 751 = -6 kJ/mol

COC(=O)c1nc([N+](=O)[O-])co1 + methane, C → nitromethane, C[N+](=O)[O-] + COC(=O)c1ncco1
Broken: N-C in COC(=O)c1nc([N+](=O)[O-])co1 305, C-H in methane, C 438
Formed: N-C in nitromethane, C[N+](=O)[O-] 253, C-H in COC(=O)c1ncco1 499
ΔH = 743 - 752 = -9 kJ/mol